**Calculated electron affinities of radicals (isolated molecules, 298.15 K, machine-learned potential, ±0.5 kcal/mol)**

radical	anion	electron affinity (kcal/mol)
C#CCCC=C=C[CH]C(C)=O	C#CCCC=C=C[CH-]C(C)=O	45.5
[CH2]S(=O)C=C=CCC(=C)C	C=C(C)CC=C=CS([CH2-])=O	45.5
C#CCCC=C=CCC([CH2])=O	C#CCCC=C=CCC([CH2-])=O	49.2
[C]#CCCC=C=C	[C-]#CCCC=C=C	69.5
[C]#CCC=C=CCP(C)C	[C-]#CCC=C=CCP(C)C	71.8
[C]#CCC=C=Cc1ccc(OC)cc1	[C-]#CCC=C=Cc1ccc(OC)cc1	72.9
[C]#CCCC=C=CCC(C)=O	[C-]#CCCC=C=CCC(C)=O	75.8